Conformers of Cl[C@H]1CC[C@H]2CCN[C@H]2CC1 (calculated, isolated molecules, atoms numbered as in the SMILES, hydrogens last, ±0.4 kJ/mol)

conformer: shape; ΔE (kJ/mol)
1: differs in other angles; 0.00
2: differs in other angles; 6.28
3: differs in other angles; 8.01
4: differs in other angles; 10.91
5: differs in other angles; 17.24